Distorted molecules, computed positions (Å) and forces (eV/Å, ±0.009). Atoms in the order of the SMILES, hydrogens last

## COC(=O)C/C(O)=C\C1CCC1

Energy above the relaxed shape: 0.497 eV

atom x y z Fx Fy Fz
C1 -4.147 0.763 -1.373 0.224 1.456 -1.576
O2 -2.698 0.866 -1.326 -0.360 -0.308 -0.492
C3 -2.202 1.382 -0.223 -2.817 0.488 2.764
O4 -2.936 1.722 0.735 1.452 -0.490 -1.853
C5 -0.748 1.467 -0.181 2.240 0.466 -0.374
C6 -0.123 0.955 1.129 -2.300 2.110 -0.173
O7 -0.632 1.596 2.254 0.286 -0.396 -0.532
C8 0.823 0.064 1.244 2.109 -1.838 -0.868
C9 1.574 -0.676 0.092 -1.258 2.314 1.561
C10 3.119 -0.597 0.066 -0.014 0.324 2.333
C11 3.106 -2.026 -0.367 0.797 -2.690 -0.777
C12 1.665 -2.173 0.189 0.642 -0.516 -0.042
H13 -4.565 1.800 -1.284 0.224 -1.108 0.061
H14 -4.514 0.118 -0.613 -0.197 -0.380 0.683
H15 -4.368 0.357 -2.384 0.216 0.292 0.836
H16 -0.349 0.931 -1.041 0.011 -0.066 0.148
H17 -0.447 2.538 -0.360 -0.353 -0.820 0.434
H18 -1.541 1.876 2.050 0.152 -0.133 -0.059
H19 1.156 -0.174 2.257 -0.054 0.040 -0.259
H20 1.171 -0.353 -0.869 0.058 -0.154 -0.036
H21 3.514 -0.558 1.126 -0.481 0.185 -1.039
H22 3.596 0.175 -0.499 0.285 0.320 -0.496
H23 3.865 -2.765 0.023 -0.627 0.996 -0.316
H24 3.108 -2.135 -1.462 -0.058 0.088 0.271
H25 1.668 -2.522 1.219 0.060 0.102 0.113
H26 0.943 -2.749 -0.359 -0.236 -0.284 -0.310

## C[S@@](=O)/C=C/C=C\c1ccncc1

Energy above the relaxed shape: 0.293 eV

atom x y z Fx Fy Fz
C1 0.279 -1.724 -4.039 0.003 0.019 -0.025
S2 1.594 -1.348 -2.869 -0.010 -0.032 -0.006
O3 1.640 0.124 -2.731 -0.001 0.022 0.001
C4 0.756 -1.980 -1.442 -0.002 -0.002 0.003
C5 0.500 -1.154 -0.420 0.009 -0.009 -0.015
C6 -0.117 -1.594 0.816 -0.009 -0.005 0.025
C7 -0.513 -0.803 1.831 0.014 -0.018 0.046
C8 -0.474 0.663 1.885 0.024 0.320 0.065
C9 -0.755 1.484 0.793 -0.015 -0.023 -0.028
C10 -0.699 2.864 0.949 0.139 -0.109 0.530
N11 -0.393 3.475 2.096 0.348 0.044 1.413
C12 -0.123 2.725 3.217 -1.580 -3.348 -6.097
C13 -0.179 1.300 3.093 0.272 1.486 0.978
H14 0.103 -2.798 -4.053 0.003 -0.004 0.003
H15 0.621 -1.388 -5.015 -0.005 -0.009 0.023
H16 -0.613 -1.181 -3.735 0.004 -0.001 0.000
H17 0.537 -3.042 -1.436 0.006 0.006 0.002
H18 0.793 -0.118 -0.537 0.001 0.009 0.001
H19 -0.233 -2.665 0.941 -0.004 0.021 -0.007
H20 -0.879 -1.288 2.728 0.002 -0.001 -0.002
H21 -1.041 1.067 -0.162 0.004 -0.009 0.001
H22 -0.915 3.511 0.108 0.013 0.021 0.035
H23 0.097 3.189 4.072 0.798 1.801 3.093
H24 0.031 0.720 3.982 -0.013 -0.179 -0.038

## CS(=O)(=O)[C@@H](Cl)CCB(O)O

Energy above the relaxed shape: 9.159 eV

atom x y z Fx Fy Fz
C1 1.836 -1.169 2.363 -9.436 -5.163 6.321
S2 0.074 -0.805 2.143 29.705 33.061 -11.781
O3 -0.775 -1.534 2.495 -28.227 -26.385 12.006
O4 0.087 0.624 2.666 -0.457 -3.422 -0.913
C5 -0.025 -0.405 0.319 7.362 0.294 1.204
Cl6 0.399 -1.877 -0.556 0.891 -1.235 -0.613
C7 -1.247 -0.040 -0.105 -8.912 6.070 2.480
C8 -1.487 0.497 -1.497 6.401 -5.986 -1.701
B9 -0.249 1.302 -2.135 2.152 -0.332 -1.901
O10 1.099 0.815 -2.664 -3.737 1.402 1.905
O11 -0.447 2.589 -2.482 -3.191 -1.230 1.315
H12 1.798 -1.273 3.498 0.172 0.036 -1.154
H13 1.843 -2.086 2.025 1.616 -4.643 -2.142
H14 2.431 -0.510 2.194 6.594 7.658 -2.979
H15 0.830 0.487 0.066 -2.040 -2.680 0.921
H16 -1.395 1.147 0.384 0.177 -3.283 0.073
H17 -2.118 -0.727 0.435 1.943 1.671 -1.874
H18 -1.397 -0.507 -2.102 -0.581 1.628 0.202
H19 -2.328 0.929 -1.765 -4.191 2.087 -0.423
H20 1.091 -0.081 -2.374 0.611 -1.324 0.086
H21 0.354 2.988 -2.605 3.149 1.775 -1.035

## O[C@@H](S)c1ccco1

Energy above the relaxed shape: 0.107 eV

atom x y z Fx Fy Fz
O1 0.421 -2.050 1.203 -0.479 1.311 0.254
C2 -0.499 -1.317 0.387 0.268 -1.211 -0.573
S3 -2.063 -0.965 1.210 -0.295 0.053 0.379
C4 0.040 -0.053 -0.148 0.061 0.287 -1.075
C5 0.213 0.432 -1.417 0.490 0.117 1.163
C6 0.792 1.738 -1.274 -0.684 -0.600 1.104
C7 0.859 1.964 0.074 -0.007 -0.658 -1.152
O8 0.416 0.865 0.752 0.277 0.843 0.747
H9 0.575 -1.438 1.949 0.153 -0.646 -0.266
H10 -0.722 -1.977 -0.458 0.161 0.205 0.181
H11 -2.331 -2.250 1.472 -0.040 0.019 0.013
H12 0.036 -0.111 -2.300 -0.229 -0.383 -0.825
H13 1.039 2.411 -2.053 0.240 0.440 -0.409
H14 1.215 2.795 0.631 0.084 0.223 0.459

## CC(=O)OC[C@@H](O)[C@H](O)C(C)C

Energy above the relaxed shape: 1.833 eV

atom x y z Fx Fy Fz
C1 -3.624 -1.983 2.691 2.862 2.590 -1.767
C2 -2.106 -2.047 2.311 -0.988 0.270 1.026
O3 -1.279 -2.716 2.875 -0.095 0.095 -0.410
O4 -1.831 -1.158 1.331 0.943 0.175 0.276
C5 -0.394 -1.056 0.975 -1.446 -3.856 0.828
C6 -0.312 -0.115 -0.065 1.223 4.262 -4.102
O7 -0.818 1.182 0.349 1.712 -0.197 -0.684
C8 1.199 0.176 -0.509 -0.827 -2.123 6.711
O9 1.879 0.909 0.605 -2.683 0.962 -1.021
C10 1.428 0.714 -1.747 -1.031 3.189 -7.572
C11 0.818 2.213 -1.995 2.639 -2.031 -0.756
C12 2.883 0.722 -2.156 2.394 3.170 1.210
H13 -4.121 -2.214 1.772 -0.861 -0.494 -0.054
H14 -3.750 -2.558 3.544 -0.705 -1.206 1.172
H15 -3.776 -0.893 2.888 -0.218 -0.937 0.021
H16 0.252 -0.817 1.787 0.045 0.290 0.934
H17 -0.144 -2.079 0.623 0.218 0.638 0.154
H18 -0.848 -0.311 -1.024 0.181 -0.671 0.834
H19 -1.599 0.995 0.813 -1.689 -0.169 1.013
H20 1.707 -0.759 -0.429 0.281 -1.065 -0.144
H21 1.165 1.595 0.788 1.500 -0.988 0.079
H22 0.924 0.065 -2.565 0.371 0.675 1.381
H23 1.095 2.522 -3.035 -0.161 -0.193 0.968
H24 -0.221 2.226 -1.891 -1.511 0.125 0.359
H25 1.334 2.818 -1.266 -0.151 0.566 0.052
H26 3.375 -0.220 -2.006 0.114 -0.573 -0.151
H27 3.463 1.473 -1.414 -1.211 -1.642 -1.434
H28 3.160 1.165 -3.167 -0.907 -0.861 1.074

## FC[C@@H]1C[C@H]1Cl

Energy above the relaxed shape: 3.656 eV

atom x y z Fx Fy Fz
F1 -1.584 -0.193 1.276 -2.451 3.398 1.782
C2 -0.739 -1.073 0.814 4.495 1.611 3.893
C3 0.208 -0.512 -0.062 1.606 5.369 -1.037
C4 0.843 1.095 0.249 4.540 -6.867 -11.509
C5 -0.086 0.635 -0.851 1.944 0.667 -1.858
Cl6 0.338 0.734 -2.768 -0.405 -0.070 2.862
H7 -1.335 -1.672 0.357 -2.839 -5.390 -2.569
H8 -0.026 -1.313 1.631 -1.310 -1.486 0.138
H9 0.853 -1.114 -0.507 3.098 -2.806 -1.314
H10 0.569 1.491 1.035 -2.736 4.352 7.259
H11 1.812 1.287 -0.405 -1.390 -0.491 2.670
H12 -0.987 0.982 -0.671 -4.553 1.712 -0.316

## N[C@@H](Br)C(=O)NCC(F)(F)F

Energy above the relaxed shape: 3.577 eV

atom x y z Fx Fy Fz
N1 -2.039 -0.120 -2.310 -3.953 3.240 4.199
C2 -1.851 -0.043 -0.863 -1.924 1.431 -2.534
Br3 -2.895 -1.544 0.238 0.730 0.854 -0.550
C4 -0.420 -0.247 -0.769 3.816 -1.692 6.893
O5 0.291 -0.897 -1.481 -0.255 0.643 -1.251
N6 0.139 -0.031 0.689 -8.889 2.639 -2.821
C7 1.385 -0.404 1.002 3.271 2.425 2.526
C8 2.316 0.924 1.375 -5.706 1.520 -2.453
F9 3.468 0.689 1.774 2.794 -0.320 0.888
F10 2.335 1.652 0.132 0.394 -0.822 2.657
F11 1.656 1.800 2.355 1.500 -2.018 -2.317
H12 -3.059 0.054 -2.482 1.908 -0.972 -0.819
H13 -1.426 -0.736 -2.725 0.760 -1.813 -1.427
H14 -2.260 0.934 -0.396 0.698 -1.885 -0.828
H15 -0.744 0.331 1.460 4.161 -1.569 -2.912
H16 1.279 -0.887 1.953 0.980 -1.203 0.361
H17 1.924 -0.853 0.165 -0.285 -0.458 0.387

## C=C(C)CC(=O)N(C)CCN

Energy above the relaxed shape: 0.580 eV

atom x y z Fx Fy Fz
C1 1.310 0.346 -3.005 1.382 -0.532 -1.296
C2 1.407 0.856 -1.789 1.723 -0.170 0.660
C3 2.779 0.997 -1.122 -0.801 -1.780 0.968
C4 0.226 1.302 -1.007 0.672 1.517 0.787
C5 0.197 0.699 0.400 -0.521 -0.304 -0.884
O6 0.533 1.337 1.379 0.225 0.378 0.226
N7 -0.206 -0.601 0.484 0.154 -0.007 -0.205
C8 -0.867 -1.321 -0.550 -0.506 3.509 -2.911
C9 -0.416 -1.146 1.762 0.265 1.673 3.260
C10 -1.869 -1.040 2.282 0.659 1.268 0.437
N11 -2.385 0.333 2.029 0.741 -1.365 -0.485
H12 0.380 0.277 -3.511 -0.800 -0.125 -0.279
H13 2.197 0.005 -3.610 -0.939 0.502 0.909
H14 2.961 2.009 -0.834 0.238 0.739 0.065
H15 2.819 0.391 -0.155 -0.182 0.757 -1.130
H16 3.570 0.595 -1.753 -0.054 0.267 -0.107
H17 0.347 2.411 -0.821 -0.390 -1.112 -0.232
H18 -0.657 1.103 -1.585 -0.594 0.048 0.001
H19 -1.923 -1.010 -0.674 0.312 -0.213 0.272
H20 -0.381 -1.097 -1.528 -0.315 -0.224 0.676
H21 -0.818 -2.329 -0.443 0.245 -2.916 0.786
H22 -0.110 -2.164 1.816 0.350 -0.843 -0.086
H23 0.228 -0.522 2.472 -0.728 -1.063 -0.862
H24 -2.471 -1.679 1.702 -0.904 -1.031 -0.487
H25 -1.907 -1.357 3.358 0.133 0.202 -0.860
H26 -1.741 0.992 2.398 0.529 0.677 0.339
H27 -3.253 0.455 2.487 -0.894 0.150 0.439